Computed conformers (gas phase, atoms numbered as in the SMILES, hydrogens last, from a machine-learned potential, ±0.004 eV):

**c1ccc(CN[C@H]2CCCCC[C@H]3OCC[C@@H]32)cc1**

conformer,shape,energy above the lowest (eV)
1,C3-C4-C5-N6 -113°; C4-C5-N6-C7 166°; C5-N6-C7-C8 73°,0.000
2,C3-C4-C5-N6 -57°; C4-C5-N6-C7 -180°; C5-N6-C7-C8 -73°,0.030
3,C3-C4-C5-N6 68°; C4-C5-N6-C7 58°; C5-N6-C7-C8 76°,0.041
4,C3-C4-C5-N6 -58°; C4-C5-N6-C7 -70°; C5-N6-C7-C8 -45°,0.048

**c1ccc(CN[C@H]2CCCCC[C@@H]3OCC[C@@H]23)cc1**

conformer,shape,energy above the lowest (eV)
1,C3-C4-C5-N6 66°; C4-C5-N6-C7 56°; C5-N6-C7-C8 71°,0.000
2,C3-C4-C5-N6 -114°; C4-C5-N6-C7 169°; C5-N6-C7-C8 67°,0.007
3,C3-C4-C5-N6 -48°; C4-C5-N6-C7 -82°; C5-N6-C7-C8 85°,0.011
4,C3-C4-C5-N6 -126°; C4-C5-N6-C7 67°; C5-N6-C7-C8 60°,0.052
5,C3-C4-C5-N6 -60°; C4-C5-N6-C7 -179°; C5-N6-C7-C8 73°,0.060

**C[C@H]([C@@H]1C[C@](N)(Cl)C1)[C@]1(P(C)C)CC[C@H](O[C@H]2CCNC2)C1**

conformer,shape,energy above the lowest (eV)
1,C1-C2-C3-C4 164°; C4-C5-N6-H30 169°; C1-C2-C9-P10 65°; C2-C9-P10-C11 -158°; C14-C15-O16-C17 97°,0.000
2,C1-C2-C3-C4 64°; C4-C5-N6-H30 169°; C1-C2-C9-P10 -58°; C2-C9-P10-C11 -76°; C14-C15-O16-C17 174°,0.006
3,C1-C2-C3-C4 160°; C4-C5-N6-H30 -70°; C1-C2-C9-P10 62°; C2-C9-P10-C11 -102°; C14-C15-O16-C17 80°,0.024
4,C1-C2-C3-C4 157°; C4-C5-N6-H30 169°; C1-C2-C9-P10 60°; C2-C9-P10-C11 -86°; C14-C15-O16-C17 171°,0.035
5,C1-C2-C3-C4 42°; C4-C5-N6-H30 169°; C1-C2-C9-P10 172°; C2-C9-P10-C11 67°; C14-C15-O16-C17 70°,0.054

**CP(C)C/C(C=O)=N\O**

conformer,shape,energy above the lowest (eV)
1,C1-P2-C4-C5 52°; P2-C4-C5-C6 -90°; C4-C5-C6-O7 -4°; C5-N8-O9-H19 179°,0.000
2,C1-P2-C4-C5 72°; P2-C4-C5-C6 -98°; C4-C5-C6-O7 -1°; C5-N8-O9-H19 180°,0.035
3,C1-P2-C4-C5 80°; P2-C4-C5-C6 84°; C4-C5-C6-O7 5°; C5-N8-O9-H19 -178°,0.046

**COO[C@H]1CCC[C@H]1CO**

conformer,shape,energy above the lowest (eV)
1,C1-O2-O3-C4 -132°; O2-O3-C4-C5 72°; C7-C8-C9-O10 51°; C8-C9-O10-H24 57°; hydrogen bond O10-H···O3 2.03 Å,0.000
2,C1-O2-O3-C4 148°; O2-O3-C4-C5 68°; C7-C8-C9-O10 176°; C8-C9-O10-H24 -69°; hydrogen bond O10-H···O3 2.27 Å,0.012
3,C1-O2-O3-C4 144°; O2-O3-C4-C5 -57°; C7-C8-C9-O10 43°; C8-C9-O10-H24 51°; hydrogen bond O10-H···O2 1.91 Å,0.030
4,C1-O2-O3-C4 131°; O2-O3-C4-C5 65°; C7-C8-C9-O10 173°; C8-C9-O10-H24 -71°,0.031
5,C1-O2-O3-C4 -113°; O2-O3-C4-C5 174°; C7-C8-C9-O10 64°; C8-C9-O10-H24 73°; hydrogen bond O10-H···O3 2.19 Å,0.043

**COO[C@H]1CCC[C@@H]1CO**

conformer,shape,energy above the lowest (eV)
1,C1-O2-O3-C4 -104°; O2-O3-C4-C5 177°; C7-C8-C9-O10 -175°; C8-C9-O10-H24 -10°; hydrogen bond O10-H···O2 2.04 Å,0.000
2,C1-O2-O3-C4 -167°; O2-O3-C4-C5 167°; C7-C8-C9-O10 167°; C8-C9-O10-H24 56°; hydrogen bond O10-H···O2 1.90 Å,0.007
3,C1-O2-O3-C4 -108°; O2-O3-C4-C5 -179°; C7-C8-C9-O10 -63°; C8-C9-O10-H24 -179°,0.034
4,C1-O2-O3-C4 -135°; O2-O3-C4-C5 -58°; C7-C8-C9-O10 178°; C8-C9-O10-H24 45°; hydrogen bond O10-H···O3 2.22 Å,0.048
5,C1-O2-O3-C4 132°; O2-O3-C4-C5 -62°; C7-C8-C9-O10 176°; C8-C9-O10-H24 42°; hydrogen bond O10-H···O3 2.14 Å,0.060